Isomers of C13H13N, computed (isolated molecules, 298.15 K, ±3 kJ/mol)

isomer: enthalpy above the lowest of these (kJ/mol)
Cc1ncccc1Cc1ccccc1: 0.0
CCc1ncccc1-c1ccccc1: 0.3
CCc1cccnc1-c1ccccc1: 6.6